Electron affinities of radicals, computed (gas phase, 298.15 K, ±2 kJ/mol)

| radical | anion | electron affinity (kJ/mol) |
| --- | --- | --- |
| [CH2]C(=O)Oc1ccccc1CC | [CH2-]C(=O)Oc1ccccc1CC | 206 |
| [O]C(=O)C1CC(CO)CO1 | O=C([O-])C1CC(CO)CO1 | 385 |
| O=C(O)[C]1CC(CO)CO1 | O=C(O)[C-]1CC(CO)CO1 | 148 |
| Cc1ccc(C[C](N)C#N)cc1 | Cc1ccc(C[C-](N)C#N)cc1 | 100 |
| Cc1ccc(CC([NH])C#N)cc1 | Cc1ccc(CC([NH-])C#N)cc1 | 171 |